## Geometry and vibrations of C[P@@](CC(F)F)n1cnc(/C(Br)=C\[C@H]2CCCS2)n1, C11H15BrF2N3PS (computed, gas phase, Å, at the energy minimum)

34
C[P@@](CC(F)F)n1cnc(/C(Br)=C\[C@H]2CCCS2)n1
C 1.004 -4.000 1.800
S -2.261 3.501 -1.523
H 0.862 4.981 -2.697
H -1.793 0.971 -2.818
C 2.189 -3.784 0.897
C -0.322 -0.431 -0.022
H 0.096 2.697 -3.281
N 0.389 -1.372 1.720
N 0.531 0.481 0.547
H -0.540 2.286 -0.345
C -0.853 2.328 -1.382
H 0.463 4.691 -1.001
H 2.044 -2.987 0.170
H -1.027 -3.890 3.992
H -1.535 5.774 -1.825
P 0.691 -2.588 2.939
H -1.450 -2.176 3.974
H 1.644 0.231 2.353
N -0.431 -1.567 0.650
C -1.262 4.826 -2.281
C 0.266 2.938 -2.229
F 2.456 -4.928 0.214
C 0.946 -0.145 1.623
F 3.299 -3.492 1.629
H 1.199 -4.882 2.414
C -1.033 -2.987 3.380
C 0.190 4.443 -2.028
C -1.039 -0.195 -1.274
H -1.475 4.873 -3.348
C -1.263 0.981 -1.873
H 0.127 -4.180 1.179
H 1.224 2.513 -1.931
Br -1.693 -1.765 -2.113
H -1.643 -3.147 2.493

Harmonic vibrations (cm^-1): 10, 14, 22, 32, 49, 63, 72, 82, 102, 120, 130, 169, 181, 204, 235, 246, 252, 288, 320, 338, 371, 393, 412, 458, 486, 494, 526, 534, 560, 642, 655, 699, 718, 724, 762, 771, 831, 862, 867, 891, 896, 898, 921, 928, 930, 983, 1006, 1016, 1029, 1038, 1061, 1100, 1119, 1133, 1142, 1149, 1191, 1222, 1231, 1248, 1263, 1267, 1296, 1301, 1326, 1329, 1355, 1363, 1372, 1378, 1399, 1423, 1453, 1464, 1477, 1482, 1486, 1490, 1506, 1527, 1675, 3035, 3039, 3049, 3055, 3065, 3097, 3102, 3104, 3124, 3127, 3131, 3144, 3144, 3171, 3261
Zero-point energy: 677 kJ/mol
Entropy at 298.15 K (vibrations below 60 cm^-1 counted as 60): 631.2 J/(mol K)
Rotational constants (GHz): 0.385, 0.121, 0.109